Geometry, calculated (isolated molecules, Å, at the energy minimum)

CSCC[C@H](Cl)CC(C)(C)C, C9H19ClS:

Rotational constants (GHz): 0.911, 0.536, 0.393

30
CSCC[C@H](Cl)CC(C)(C)C
C 0.199 0.404 -3.554
S -0.644 1.728 -2.671
C 0.732 2.353 -1.679
C 1.108 1.459 -0.505
C 0.023 1.340 0.550
Cl -0.150 2.944 1.369
C 0.299 0.255 1.590
C -0.391 -1.096 1.330
C -1.906 -0.950 1.469
C -0.067 -1.652 -0.056
C 0.110 -2.075 2.390
H -0.526 -0.031 -4.238
H 0.552 -0.374 -2.880
H 1.034 0.801 -4.129
H 0.419 3.333 -1.321
H 1.586 2.499 -2.341
H 1.343 0.457 -0.866
H 2.013 1.845 -0.028
H -0.940 1.185 0.070
H -0.029 0.608 2.568
H 1.380 0.104 1.658
H -2.171 -0.568 2.455
H -2.322 -0.275 0.720
H -2.390 -1.920 1.340
H -0.521 -2.636 -0.178
H -0.458 -1.008 -0.845
H 1.011 -1.760 -0.196
H -0.113 -1.707 3.393
H -0.368 -3.048 2.272
H 1.189 -2.215 2.313

FC[C@H](F)CCC(F)(F)F, C5H7F5:

Rotational constants (GHz): 2.601, 0.565, 0.533

17
FC[C@H](F)CCC(F)(F)F
F -1.183 2.680 -0.426
C 0.148 2.448 -0.711
C 0.405 0.974 -0.884
F -0.181 0.554 -2.074
C -0.134 0.132 0.250
C 0.150 -1.345 0.025
C -0.341 -2.197 1.160
F -1.661 -2.079 1.341
F -0.084 -3.492 0.944
F 0.245 -1.868 2.321
H 0.745 2.830 0.118
H 0.397 2.983 -1.625
H 1.484 0.832 -0.997
H 0.331 0.469 1.178
H -1.205 0.306 0.335
H -0.336 -1.697 -0.882
H 1.220 -1.530 -0.071

FCC[C@H](CF)Cc1ccccc1, C11H14F2:

Rotational constants (GHz): 1.570, 0.393, 0.350

27
FCC[C@H](CF)Cc1ccccc1
F -0.586 3.480 -1.792
C 0.718 3.053 -2.035
C 0.775 1.546 -2.026
C 0.235 0.901 -0.749
C 0.919 1.428 0.492
F 2.297 1.219 0.401
C 0.351 -0.626 -0.852
C -0.286 -1.351 0.300
C 0.486 -1.890 1.327
C -0.112 -2.530 2.409
C -1.496 -2.636 2.477
C -2.278 -2.101 1.458
C -1.675 -1.464 0.380
H 1.350 3.491 -1.265
H 1.015 3.452 -3.004
H 1.817 1.253 -2.169
H 0.211 1.164 -2.878
H -0.822 1.163 -0.645
H 0.761 2.498 0.616
H 0.570 0.910 1.384
H 1.407 -0.895 -0.919
H -0.120 -0.942 -1.786
H 1.564 -1.807 1.278
H 0.503 -2.944 3.195
H -1.963 -3.134 3.316
H -3.355 -2.184 1.501
H -2.289 -1.055 -0.413

N#C[C@H](CCN)CCCl, C6H11ClN2:

Rotational constants (GHz): 2.234, 0.616, 0.550

20
N#C[C@H](CCN)CCCl
N -2.057 -0.001 1.870
C -1.127 0.160 1.201
C 0.078 0.326 0.378
C -0.016 -0.519 -0.894
C -1.173 -0.121 -1.793
N -1.174 -0.963 -2.987
C 1.316 -0.033 1.205
C 1.488 0.804 2.454
Cl 1.749 2.527 2.047
H 0.136 1.382 0.105
H 0.916 -0.413 -1.450
H -0.109 -1.573 -0.617
H -1.036 0.913 -2.112
H -2.108 -0.164 -1.225
H -1.888 -0.654 -3.633
H -1.407 -1.915 -2.738
H 1.251 -1.081 1.507
H 2.195 0.076 0.569
H 0.609 0.764 3.092
H 2.358 0.487 3.019